Reaction enthalpies from bond strengths, computed (isolated molecules, 298.15 K, bond dissociation enthalpies in kJ/mol, machine-learned potential, ±2 kJ/mol):

COC(=O)c1cc(F)no1 + chlorine (ClCl) -> hydrogen chloride (Cl) + O=C(OCCl)c1cc(F)no1: ΔH -112.7 kJ/mol
  broken: H-C in COC(=O)c1cc(F)no1 417.9, Cl-Cl in chlorine (ClCl) 242.0
  formed: H-Cl in hydrogen chloride (Cl) 431.1, C-Cl in O=C(OCCl)c1cc(F)no1 341.5

C#CC(N)C(=O)OCCC + chloromethane (CCl) -> CCCOC(C)=O + C#CC(N)Cl: ΔH -20.9 kJ/mol
  broken: C-C in C#CC(N)C(=O)OCCC 303.8, C-Cl in chloromethane (CCl) 349.7
  formed: C-C in CCCOC(C)=O 393.0, C-Cl in C#CC(N)Cl 281.4

CC1CC1C=CS + hydrogen peroxide (OO) -> methanol (CO) + OC1CC1C=CS: ΔH -193.3 kJ/mol
  broken: C-C in CC1CC1C=CS 411.9, O-O in hydrogen peroxide (OO) 209.5
  formed: C-O in methanol (CO) 384.1, C-O in OC1CC1C=CS 430.6